**Geometry (calculated, isolated molecules, Å, at the energy minimum)**

15
C5H5F3O2
H -0.1658 2.2750 1.3817
C 0.7958 0.7525 -1.6506
O -0.2499 -1.3824 0.0217
H 0.2240 1.3751 -2.3368
H 1.8263 1.1018 -1.6906
H -0.5956 0.0627 1.4914
H 0.7528 -0.2805 -1.9818
C -0.2166 -0.0908 0.4905
O 0.6402 3.2307 -0.1984
C -0.7507 -2.3034 0.8788
F -2.0104 -2.0341 1.2152
C 0.2617 0.8998 -0.2658
F -0.7069 -3.4729 0.2820
F -0.0465 -2.3647 2.0070
C 0.2416 2.2312 0.3558
SMILES: C/C(C=O)=C\OC(F)(F)F

16
C7H6N2O
O 0.1756 -0.5935 -0.7501
H -2.1253 -0.1410 -0.9191
H 2.6007 -0.8846 0.5752
H -1.1651 1.5005 1.4937
C -3.4585 1.1038 0.2245
C 1.2356 -1.4312 -0.9690
C 2.3623 -1.5134 -0.2679
C -1.1069 0.8196 0.6555
N -4.4991 1.5539 0.4595
H 0.5536 -0.3672 1.2566
C 1.2365 1.3109 0.2201
C -2.1833 0.5326 -0.0775
H 3.0970 -2.2392 -0.5752
C 0.2448 0.2242 0.3866
N 1.9975 2.1744 0.1166
H 1.0346 -2.0498 -1.8295
SMILES: C=CO[C@@H](C#N)/C=C/C#N

27
C7H9N7O2S2
C 2.8236 0.0770 1.4889
H 0.6417 0.8198 -2.5503
O 2.3276 -1.0112 -2.0484
C -1.6744 -0.1495 -0.2438
N -1.6013 -1.2473 0.5633
H -0.0691 -2.6660 1.0588
N 2.8248 -0.0209 0.1183
H -4.7207 0.3667 0.2866
H -4.3513 -0.5809 -1.0044
S 2.0465 -1.2597 -0.6772
N 2.8443 -0.1031 3.8658
N 2.9542 1.0897 3.4305
C -0.1014 1.0904 -1.8094
N 2.9409 1.2391 2.0849
C 0.3769 -1.0163 -0.3631
H -0.3534 3.0254 -2.6025
H -1.3289 2.6597 -1.0783
C -0.4521 0.0521 -0.8528
H -2.4032 -1.6162 1.0435
N -4.0071 -0.2179 -0.1223
H -2.8690 1.1484 -1.1638
N -2.8517 0.5875 -0.3204
H 2.8080 0.8685 -0.3643
C -0.6372 2.3188 -1.8371
O 2.4529 -2.4513 -0.0088
C -0.3508 -1.7891 0.5065
S 2.7302 -1.2133 2.5998
SMILES: C=Cc1c(S(=O)(=O)Nc2nnns2)c[nH]c1NN

40
C14H22N2O2
H 3.4650 -0.5111 -0.5341
C 3.2862 -0.3935 0.5315
H 1.8050 -0.7509 2.7436
H -3.6335 -1.5692 0.2397
N -2.2651 -3.2782 -1.0959
H -2.2280 1.6187 -1.0779
H 4.0434 0.2784 0.9354
H -1.8866 -4.0442 -1.6299
H 1.9817 2.4333 0.9787
H 2.5328 0.8601 2.7812
N 2.0034 2.0144 -0.9410
C 1.7374 0.2577 2.3381
C -0.5886 -0.2199 0.2282
H 2.0662 -2.2779 -0.2863
C 0.0537 -2.7680 -0.7071
O 1.9655 0.9459 -1.8523
H -3.4464 -0.5749 -1.2001
H 3.4021 -1.3555 1.0300
H 2.0109 1.4020 -2.6954
C -1.7089 3.4794 -0.1233
O 0.3092 -4.0249 -1.2012
H -3.2697 0.1470 0.3889
H 1.2562 -4.1744 -1.1839
H -1.8274 1.1419 1.3379
H -2.0000 4.0979 -0.9712
C -1.2795 -2.3718 -0.6916
C -0.9922 1.1791 0.6335
H -0.5486 2.0700 -1.2653
C -1.5978 -1.0985 -0.2129
C 1.8940 0.1987 0.8099
C 0.7528 -0.6449 0.2258
C -3.0613 -0.7458 -0.1905
H -3.0512 -2.8557 -1.5613
H -0.1884 1.6766 1.1696
H -2.5293 3.4884 0.5960
H 0.7784 0.6731 2.6397
C -1.3772 2.0594 -0.5564
C 1.0448 -1.9252 -0.2489
C 1.9365 1.6136 0.2684
H -0.8458 3.9487 0.3505
SMILES: CCCc1c(C(C)(C)/C=N\O)cc(O)c(N)c1C

26
C10H9FN4O2
C 0.6071 2.7852 3.1810
H -1.1246 -2.3943 -3.0482
N -0.5033 -2.7158 -2.3210
F -1.3418 4.0569 -0.9243
C -0.2516 -1.6921 -1.3770
H 0.9376 -3.7075 -0.3842
H -0.2441 -4.3800 -3.4570
C 0.4878 -0.8066 0.7029
C -0.5805 0.5513 -0.9801
H -1.5194 1.9175 -2.3958
H 0.8000 0.7330 2.7449
N -0.3690 2.8075 0.6546
H 1.1493 2.5571 4.0941
O 0.7292 -3.1099 0.3670
C 0.0912 1.6491 1.0847
H 1.0689 3.6388 2.6931
N 0.6734 1.6273 2.3126
C 0.0161 0.4496 0.2929
C -0.9105 2.8452 -0.5639
C -1.0626 1.8049 -1.4270
O 1.0204 -4.3809 -1.8814
H -0.4221 3.0529 3.4229
C 0.3520 -1.9102 -0.1080
C 0.1332 -3.8853 -2.5561
N -0.6968 -0.5281 -1.7892
H 0.9601 -0.9655 1.6624
SMILES: CNc1nc(F)cc2nc(NC=O)c(O)cc12

22
C8H9FN2O2
O 0.9803 0.6373 -0.6106
H -0.7761 -1.2713 -1.4226
O 2.8407 -2.2108 -0.0091
C 2.0595 -1.3081 0.1814
C -3.0985 1.2003 -1.1548
H 2.4771 -2.4685 2.3856
C -1.1979 -0.2975 -1.2353
H -4.1564 1.3738 -1.2852
C -0.9037 2.0151 -0.5759
C -2.5607 -0.0558 -1.3988
H 1.4179 -1.4146 3.3889
H 1.0823 -0.0479 1.4437
H -3.2010 -0.8652 -1.7194
C -0.3872 0.7484 -0.8249
C 2.1428 -1.4556 2.5814
N 1.5792 -0.9204 1.4004
F 3.2447 -0.7175 2.9914
C -2.2632 2.2351 -0.7423
H 2.1444 -0.5588 -1.6708
H -0.2378 2.8061 -0.2615
N 1.4824 -0.6420 -0.9111
H -2.6689 3.2181 -0.5506
SMILES: O=C(NCF)NOc1ccccc1